## Conformers of CP(C)c1c[nH]c(C[C@]2(Cl)CC[C@@H](NO)C2)c1, computed (isolated molecules, atoms numbered as in the SMILES, hydrogens last, from a machine-learned potential, ±0.1 kcal/mol)

conformer,shape,energy above the lowest (kcal/mol)
1,C1-P2-C4-C5 -128°; N6-C7-C8-C9 -70°; C7-C8-C9-Cl10 71°; C12-C13-N14-O15 175°; C13-N14-O15-H34 125°,0.00
2,C1-P2-C4-C5 2°; N6-C7-C8-C9 -70°; C7-C8-C9-Cl10 72°; C12-C13-N14-O15 175°; C13-N14-O15-H34 125°,1.06
3,C1-P2-C4-C5 -99°; N6-C7-C8-C9 -70°; C7-C8-C9-Cl10 72°; C12-C13-N14-O15 -55°; C13-N14-O15-H34 -125°,1.82
4,C1-P2-C4-C5 126°; N6-C7-C8-C9 61°; C7-C8-C9-Cl10 -74°; C12-C13-N14-O15 -53°; C13-N14-O15-H34 -125°,1.89
5,C1-P2-C4-C5 -3°; N6-C7-C8-C9 -93°; C7-C8-C9-Cl10 174°; C12-C13-N14-O15 175°; C13-N14-O15-H34 124°,2.20